One bond to hydrogen stretched or pressed: calculated positions (Å) and forces (eV/Å, ±0.009); atoms in the order of the SMILES, hydrogens last

| molecule | bond | relaxed length (Å) | length (Å) | force on H, away from its neighbour (eV/Å) | energy above the relaxed shape (eV) |
| --- | --- | --- | --- | --- | --- |
| Nc1ccc(C[C@](N)(O)Br)cc1 | N8–H20 | 1.011 | 1.212 | -4.863 | 0.605 |
| FC(F)(F)OC[SiH3] | C6–H9 | 1.092 | 1.419 | -4.399 | 0.978 |

Nc1ccc(C[C@](N)(O)Br)cc1

atom x y z Fx Fy Fz
N1 1.915 2.043 2.876 0.020 0.001 -0.035
C2 1.182 1.522 1.810 0.026 0.016 0.007
C3 -0.114 1.044 2.002 -0.020 -0.014 0.017
C4 -0.815 0.474 0.946 -0.004 0.015 -0.004
C5 -0.247 0.355 -0.324 -0.010 -0.014 0.022
C6 -1.017 -0.289 -1.441 -0.062 0.021 -0.043
C7 -0.933 -1.814 -1.459 0.073 -0.364 -0.011
N8 -1.818 -2.383 -2.381 -0.093 -4.378 0.273
O9 -1.142 -2.411 -0.251 0.010 0.020 0.032
Br10 1.049 -2.258 -2.006 0.020 0.016 0.007
C11 1.048 0.839 -0.506 -0.007 0.003 -0.009
C12 1.753 1.415 0.539 0.017 0.004 0.004
H13 1.357 2.428 3.618 -0.009 0.003 0.009
H14 2.655 2.669 2.606 -0.021 -0.015 0.008
H15 -0.575 1.121 2.978 0.002 0.001 -0.015
H16 -1.828 0.128 1.111 0.003 -0.005 0.000
H17 -0.692 0.086 -2.409 0.008 0.009 -0.006
H18 -2.081 -0.071 -1.331 0.005 0.013 0.002
H19 -1.629 -2.065 -3.320 0.066 -0.198 -0.076
H20 -1.762 -3.593 -2.343 -0.031 4.863 -0.198
H21 -0.571 -1.980 0.395 0.009 0.007 0.013
H22 1.513 0.758 -1.479 0.007 -0.003 -0.003
H23 2.759 1.780 0.373 -0.010 0.000 0.005

FC(F)(F)OC[SiH3]

atom x y z Fx Fy Fz
F1 1.512 0.940 -1.844 -0.021 0.009 0.032
C2 1.755 0.696 -0.551 0.211 -0.057 -0.133
F3 2.488 1.684 -0.072 -0.036 -0.015 0.002
F4 2.480 -0.428 -0.506 0.005 0.100 0.024
O5 0.634 0.613 0.176 -0.240 -0.440 -0.056
C6 -0.277 -0.431 -0.232 1.814 -3.044 0.471
Si7 -1.775 -0.355 0.907 0.106 -0.223 0.067
H8 -0.568 -0.275 -1.272 0.214 -0.247 -0.040
H9 0.372 -1.689 -0.137 -2.070 3.867 -0.340
H10 -1.350 -0.585 2.296 -0.011 0.016 0.007
H11 -2.422 0.961 0.782 0.020 0.015 -0.024
H12 -2.701 -1.419 0.475 0.007 0.020 -0.007